Computed conformers (gas phase, atoms numbered as in the SMILES, hydrogens last, machine-learned potential, ±0.4 kJ/mol)

OCC/C=C\CCl

| conformer | shape | ΔE (kJ/mol) |
| --- | --- | --- |
| 1 | H8-O1-C2-C3 63°; O1-C2-C3-C4 -69°; C2-C3-C4-C5 92°; C4-C5-C6-Cl7 -114° | 0.0 |
| 2 | H8-O1-C2-C3 -61°; O1-C2-C3-C4 63°; C2-C3-C4-C5 -99°; C4-C5-C6-Cl7 -109° | 2.2 |
| 3 | H8-O1-C2-C3 175°; O1-C2-C3-C4 -69°; C2-C3-C4-C5 93°; C4-C5-C6-Cl7 114° | 5.9 |
| 4 | H8-O1-C2-C3 -175°; O1-C2-C3-C4 63°; C2-C3-C4-C5 123°; C4-C5-C6-Cl7 -108° | 7.7 |
| 5 | H8-O1-C2-C3 179°; O1-C2-C3-C4 175°; C2-C3-C4-C5 112°; C4-C5-C6-Cl7 114° | 8.8 |

16
OCC/C=C\CCl conformer 1, 0.0 kJ/mol
O 1.4926 0.0042 1.3287
C 1.5104 1.0744 0.4054
C 0.1460 1.2970 -0.2435
C -0.2063 0.1727 -1.1698
C -0.9035 -0.9290 -0.8733
C -1.5022 -1.2441 0.4520
Cl -0.6827 -2.6888 1.1498
H 1.2804 -0.8090 0.8614
H 1.7926 1.9551 0.9789
H 2.2711 0.9165 -0.3656
H -0.5915 1.4158 0.5493
H 0.1730 2.2316 -0.8065
H 0.1905 0.2487 -2.1762
H -1.0432 -1.6828 -1.6381
H -1.3767 -0.4474 1.1755
H -2.5507 -1.5150 0.3720

16
OCC/C=C\CCl conformer 2, 2.2 kJ/mol
O -2.0212 -0.2152 0.5324
C -1.7838 0.0476 -0.8389
C -0.3487 0.5010 -1.0928
C 0.6298 -0.5700 -0.7227
C 1.3252 -0.6531 0.4170
C 1.2792 0.3382 1.5266
Cl 2.8261 1.2527 1.6096
H -1.4269 -0.9221 0.7965
H -2.0129 -0.8329 -1.4472
H -2.4785 0.8368 -1.1162
H -0.2408 0.7405 -2.1522
H -0.1664 1.4161 -0.5313
H 0.7525 -1.3726 -1.4419
H 2.0039 -1.4851 0.5583
H 0.4864 1.0671 1.4113
H 1.1761 -0.1491 2.4916

16
OCC/C=C\CCl conformer 3, 5.9 kJ/mol
O -0.4743 0.5352 -1.7610
C -0.2904 1.6223 -0.8643
C 0.4709 1.0999 0.3416
C -0.3396 0.1510 1.1730
C -0.3582 -1.1793 1.0634
C 0.4171 -1.9640 0.0671
Cl 1.6579 -2.9785 0.8901
H -1.0149 0.8315 -2.4942
H -1.2547 2.0321 -0.5511
H 0.2842 2.4189 -1.3433
H 1.3885 0.6306 -0.0124
H 0.7641 1.9539 0.9536
H -0.9832 0.6014 1.9202
H -0.9825 -1.7543 1.7358
H 0.9364 -1.3412 -0.6494
H -0.2214 -2.6596 -0.4691

16
OCC/C=C\CCl conformer 4, 7.7 kJ/mol
O -1.5489 2.2594 -0.3650
C -1.2552 1.3158 0.6569
C -0.9925 -0.0213 -0.0129
C 0.2114 0.0351 -0.8997
C 1.3046 -0.7299 -0.8257
C 1.5277 -1.8376 0.1407
Cl 2.7523 -1.3660 1.3757
H -1.6361 3.1250 0.0352
H -2.0984 1.2214 1.3460
H -0.3738 1.6228 1.2261
H -0.8883 -0.7779 0.7634
H -1.8745 -0.2757 -0.6051
H 0.1834 0.8037 -1.6619
H 2.1191 -0.5420 -1.5140
H 1.9342 -2.7179 -0.3480
H 0.6352 -2.1148 0.6885

[SiH3]/C=C/CCl

| conformer | shape | ΔE (kJ/mol) |
| --- | --- | --- |
| 1 | C2-C3-C4-Cl5 118° | 0.0 |
| 2 | C2-C3-C4-Cl5 0° | 0.4 |

12
[SiH3]/C=C/CCl conformer 1, 0.0 kJ/mol
Si -0.8031 -1.7581 1.0045
C 0.2407 -0.6106 -0.0137
C 0.0114 0.7066 -0.0742
C 0.8375 1.6551 -0.8716
Cl -0.1659 2.4473 -2.1310
H -1.4934 -2.7383 0.1436
H 0.0326 -2.5027 1.9668
H -1.8001 -0.9536 1.7364
H 1.0705 -1.0038 -0.5960
H -0.8133 1.1491 0.4750
H 1.2321 2.4602 -0.2578
H 1.6508 1.1488 -1.3821

12
[SiH3]/C=C/CCl conformer 2, 0.4 kJ/mol
Si 0.4975 -1.0803 -1.8138
C 0.1045 -0.6110 -0.0656
C -0.1541 0.6501 0.2899
C -0.4805 1.1562 1.6597
Cl -0.5137 -0.1027 2.9136
H -0.4833 -2.0556 -2.3294
H 1.8376 -1.6926 -1.9037
H 0.4592 0.1384 -2.6467
H 0.0792 -1.3668 0.7131
H -0.1404 1.4395 -0.4573
H 0.2538 1.8944 1.9755
H -1.4598 1.6304 1.6647

N#CC/C=C\CO

| conformer | shape | ΔE (kJ/mol) |
| --- | --- | --- |
| 1 | C2-C3-C4-C5 74°; C4-C5-C6-O7 -5°; C5-C6-O7-H14 -75° | 0.0 |
| 2 | C2-C3-C4-C5 -126°; C4-C5-C6-O7 122°; C5-C6-O7-H14 -58° | 1.4 |
| 3 | C2-C3-C4-C5 -135°; C4-C5-C6-O7 -56°; C5-C6-O7-H14 -57° | 2.4 |
| 4 | C2-C3-C4-C5 118°; C4-C5-C6-O7 124°; C5-C6-O7-H14 -58° | 2.5 |

14
N#CC/C=C\CO conformer 1, 0.0 kJ/mol
N 0.8659 0.0608 -2.7575
C 0.4483 -0.5951 -1.9011
C -0.0889 -1.3565 -0.7722
C 0.5808 -0.9696 0.5307
C 0.3956 0.1530 1.2260
C -0.4906 1.3255 0.9270
O -1.1653 1.2861 -0.3133
H -1.1593 -1.1705 -0.7367
H 0.0685 -2.4149 -0.9690
H 1.2897 -1.6889 0.9179
H 0.9589 0.2586 2.1472
H -1.2663 1.3810 1.6924
H 0.1025 2.2404 1.0214
H -0.5397 1.4901 -1.0128

14
N#CC/C=C\CO conformer 2, 1.4 kJ/mol
N 0.5452 -3.0475 1.8085
C 0.5493 -1.9064 1.6251
C 0.5283 -0.4610 1.3837
C -0.7658 -0.0392 0.7398
C -0.8958 0.6480 -0.3967
C 0.1956 1.1147 -1.3065
O 0.0225 0.6014 -2.6201
H 0.6497 0.0371 2.3468
H 1.3919 -0.2019 0.7764
H -1.6598 -0.3315 1.2761
H -1.8979 0.8801 -0.7371
H 0.1510 2.1974 -1.4137
H 1.1856 0.8650 -0.9206
H 0.0004 -0.3561 -2.5618

14
N#CC/C=C\CO conformer 3, 2.4 kJ/mol
N 3.0132 2.0883 0.6861
C 1.9622 1.7084 0.3910
C 0.6253 1.2207 0.0437
C 0.1590 0.1676 1.0130
C -0.4265 -0.9760 0.6542
C -0.7126 -1.3699 -0.7708
O -1.4880 -0.4038 -1.4736
H -0.0547 2.0742 0.0583
H 0.6317 0.8470 -0.9777
H 0.3138 0.3826 2.0623
H -0.7313 -1.6629 1.4334
H 0.2138 -1.4586 -1.3376
H -1.2012 -2.3450 -0.7947
H -2.3045 -0.2725 -0.9876

14
N#CC/C=C\CO conformer 4, 2.5 kJ/mol
N -2.9425 2.0697 0.8119
C -2.3223 1.1553 0.4724
C -1.5338 0.0041 0.0243
C -0.3929 0.4292 -0.8614
C 0.9074 0.2655 -0.6102
C 1.5301 -0.3746 0.5892
O 2.3923 -1.4415 0.2153
H -1.1911 -0.5371 0.9026
H -2.2044 -0.6570 -0.5266
H -0.6853 0.9193 -1.7814
H 1.6150 0.6108 -1.3547
H 2.1684 0.3450 1.0991
H 0.7827 -0.7146 1.3079
H 1.8763 -2.0742 -0.2883

OC/C=C\CO

| conformer | shape | ΔE (kJ/mol) |
| --- | --- | --- |
| 1 | H7-O1-C2-C3 53°; O1-C2-C3-C4 53°; C3-C4-C5-O6 12°; C4-C5-O6-H14 -57°; hydrogen bond O6-H···O1 1.88 Å | 0.0 |
| 2 | H7-O1-C2-C3 -56°; O1-C2-C3-C4 130°; C3-C4-C5-O6 -131°; C4-C5-O6-H14 58° | 5.4 |
| 3 | H7-O1-C2-C3 179°; O1-C2-C3-C4 -12°; C3-C4-C5-O6 74°; C4-C5-O6-H14 -68°; hydrogen bond O6-H···O1 2.03 Å | 6.7 |
| 4 | H7-O1-C2-C3 56°; O1-C2-C3-C4 -126°; C3-C4-C5-O6 130°; C4-C5-O6-H14 171° | 7.6 |
| 5 | H7-O1-C2-C3 58°; O1-C2-C3-C4 -123°; C3-C4-C5-O6 122°; C4-C5-O6-H14 61° | 8.6 |

14
OC/C=C\CO conformer 1, 0.0 kJ/mol
O 0.2527 -1.5136 -1.1208
C 0.9389 -0.2571 -1.2069
C 0.0948 0.9078 -0.7639
C -0.5552 1.0312 0.3980
C -0.5974 0.0969 1.5713
O 0.3351 -0.9543 1.5682
H -0.5771 -1.4237 -1.5946
H 1.2737 -0.0963 -2.2320
H 1.8174 -0.3710 -0.5776
H -0.0089 1.7160 -1.4775
H -1.1566 1.9244 0.5350
H -1.6243 -0.2787 1.6732
H -0.3972 0.6799 2.4713
H 0.2040 -1.4614 0.7563

14
OC/C=C\CO conformer 2, 5.4 kJ/mol
O 2.1853 -1.4936 -0.4206
C 1.2627 -0.9288 0.5036
C 0.9578 0.4958 0.1656
C -0.2499 1.0569 0.0461
C -1.5786 0.3943 0.2272
O -2.4502 0.6764 -0.8610
H 1.8174 -1.3922 -1.3004
H 1.7592 -0.9853 1.4714
H 0.3560 -1.5330 0.5645
H 1.8337 1.1130 -0.0001
H -0.3094 2.1083 -0.2124
H -2.0800 0.8002 1.1051
H -1.4788 -0.6822 0.3754
H -2.0252 0.3703 -1.6644

14
OC/C=C\CO conformer 3, 6.7 kJ/mol
O -0.2970 -0.1068 -1.5611
C -1.4046 0.0855 -0.6899
C -0.9646 0.2741 0.7255
C 0.2352 0.0652 1.2744
C 1.4847 -0.4308 0.5885
O 2.0925 0.5506 -0.2360
H -0.6307 -0.2442 -2.4483
H -1.9751 0.9679 -0.9942
H -2.0805 -0.7745 -0.7449
H -1.7559 0.6459 1.3670
H 0.3299 0.3027 2.3270
H 2.2250 -0.6874 1.3426
H 1.2659 -1.3303 0.0113
H 1.4753 0.6823 -0.9619

14
OC/C=C\CO conformer 4, 7.6 kJ/mol
O -0.3421 -2.5398 0.9565
C 0.4808 -1.6034 0.2706
C 0.5238 -0.2948 0.9926
C 0.2486 0.9124 0.4918
C -0.1115 1.2395 -0.9186
O -1.2813 2.0511 -0.8801
H -1.2078 -2.1400 1.0628
H 0.1513 -1.4844 -0.7627
H 1.4714 -2.0556 0.2490
H 0.7856 -0.3706 2.0419
H 0.2953 1.7724 1.1493
H -0.2843 0.3386 -1.5091
H 0.7142 1.7901 -1.3803
H -1.4441 2.3847 -1.7636

OC/C=C\Oc1ccccc1

| conformer | shape | ΔE (kJ/mol) |
| --- | --- | --- |
| 1 | H12-O1-C2-C3 59°; O1-C2-C3-C4 -123°; C3-C4-O5-C6 149°; C4-O5-C6-C7 -25° | 0.0 |
| 2 | H12-O1-C2-C3 -58°; O1-C2-C3-C4 111°; C3-C4-O5-C6 153°; C4-O5-C6-C7 -29° | 0.3 |
| 3 | H12-O1-C2-C3 178°; O1-C2-C3-C4 137°; C3-C4-O5-C6 -150°; C4-O5-C6-C7 28° | 3.7 |
| 4 | H12-O1-C2-C3 177°; O1-C2-C3-C4 134°; C3-C4-O5-C6 152°; C4-O5-C6-C7 -29° | 5.5 |

C#C/C=C/COO

| conformer | shape | ΔE (kJ/mol) |
| --- | --- | --- |
| 1 | C3-C4-C5-O6 117°; C4-C5-O6-O7 -72°; C5-O6-O7-H13 97° | 0.0 |
| 2 | C3-C4-C5-O6 125°; C4-C5-O6-O7 -66°; C5-O6-O7-H13 -125° | 2.9 |
| 3 | C3-C4-C5-O6 -17°; C4-C5-O6-O7 -76°; C5-O6-O7-H13 91° | 3.3 |
| 4 | C3-C4-C5-O6 121°; C4-C5-O6-O7 171°; C5-O6-O7-H13 121° | 3.8 |
| 5 | C3-C4-C5-O6 115°; C4-C5-O6-O7 71°; C5-O6-O7-H13 -119° | 3.8 |

13
C#C/C=C/COO conformer 1, 0.0 kJ/mol
C 1.9593 -1.8111 -2.0444
C 1.2864 -1.3646 -1.1467
C 0.5168 -0.8512 -0.0628
C -0.5697 -0.0851 -0.2212
C -1.3543 0.4435 0.9324
O -1.3332 1.8654 0.9905
O -0.0004 2.2411 1.4100
H 2.5450 -2.2029 -2.8382
H 0.8460 -1.1103 0.9366
H -0.8992 0.1887 -1.2163
H -0.9949 0.0339 1.8771
H -2.4160 0.2182 0.8225
H 0.4143 2.4345 0.5607

13
C#C/C=C/COO conformer 2, 2.9 kJ/mol
C 3.2787 -0.9389 -0.6850
C 2.2253 -0.3797 -0.4956
C 0.9927 0.3075 -0.2981
C 0.0557 -0.0862 0.5717
C -1.2139 0.6680 0.7788
O -2.3640 -0.1450 0.6060
O -2.3754 -0.5213 -0.7998
H 4.2028 -1.4358 -0.8457
H 0.8287 1.1955 -0.8969
H 0.1992 -0.9832 1.1611
H -1.2643 1.5392 0.1226
H -1.3078 0.9945 1.8164
H -3.2578 -0.2147 -1.0354

13
C#C/C=C/COO conformer 3, 3.3 kJ/mol
C 0.1669 -2.5208 2.1580
C 0.2788 -1.6083 1.3753
C 0.4349 -0.5198 0.4697
C -0.3662 -0.3193 -0.5835
C -0.2031 0.8279 -1.5343
O 0.6038 1.8712 -1.0244
O -0.2083 2.5876 -0.0641
H 0.0604 -3.3249 2.8426
H 1.2570 0.1627 0.6533
H -1.1747 -1.0119 -0.7822
H 0.3189 0.5053 -2.4383
H -1.1742 1.2296 -1.8255
H 0.0059 2.1207 0.7534

13
C#C/C=C/COO conformer 4, 3.8 kJ/mol
C 0.7436 -3.2344 -1.5888
C 0.2879 -2.1909 -1.1876
C -0.2851 -0.9703 -0.7268
C 0.4263 0.0133 -0.1634
C -0.1897 1.2980 0.2708
O 0.0694 1.4141 1.6641
O -0.3435 2.7610 2.0199
H 1.1527 -4.1493 -1.9382
H -1.3540 -0.8531 -0.8601
H 1.4928 -0.1005 -0.0180
H -1.2650 1.3089 0.0803
H 0.2718 2.1456 -0.2401
H -1.0072 2.5577 2.6880